Enthalpies of homolysis (calculated, gas phase, 298.15 K, machine-learned potential, ±0.5 kcal/mol)

CC(=O)c1ccnc(C)n1

| bond | radicals formed | enthalpy of homolysis (kcal/mol) |
| --- | --- | --- |
| C-C | [CH3] (methyl radical) + Cc1nccc([C]=O)n1 | 89.4 |
| C-C | C[C]=O (acetyl radical) + Cc1n[c]ccn1 | 91.9 |
| C-H | [CH2]c1nccc(C(C)=O)n1 + [H] (hydrogen atom) | 92.4 |
| C-H | [CH2]C(=O)c1ccnc(C)n1 + [H] (hydrogen atom) | 95.4 |
| C-C | CC(=O)c1ccn[c]n1 + [CH3] (methyl radical) | 103.1 |
| C-H | CC(=O)c1c[c]nc(C)n1 + [H] (hydrogen atom) | 106.7 |
| C-H | CC(=O)c1[c]cnc(C)n1 + [H] (hydrogen atom) | 116.5 |

COC(=O)c1cccc(CCC(=O)O)c1

| bond | radicals formed | enthalpy of homolysis (kcal/mol) |
| --- | --- | --- |
| C-C | [CH2]c1cccc(C(=O)OC)c1 + [CH2]C(=O)O | 74.8 |
| C-O | [CH3] (methyl radical) + [O]C(=O)c1cccc(CCC(=O)O)c1 | 87.5 |
| C-H | COC(=O)c1cccc([CH]CC(=O)O)c1 + [H] (hydrogen atom) | 88.8 |
| C-C | [CH2]Cc1cccc(C(=O)OC)c1 + O=[C]O | 93.8 |
| C-H | COC(=O)c1cccc(C[CH]C(=O)O)c1 + [H] (hydrogen atom) | 94.7 |
| C-H | [CH2]OC(=O)c1cccc(CCC(=O)O)c1 + [H] (hydrogen atom) | 99.1 |
| C-O | C[O] (methoxy radical) + O=[C]c1cccc(CCC(=O)O)c1 | 100.5 |
| C-C | COC(=O)c1c[c]ccc1 + [CH2]CC(=O)O | 103.6 |
| C-C | CO[C]=O + O=C(O)CCc1c[c]ccc1 | 108.0 |
| C-O | COC(=O)c1cccc(CC[C]=O)c1 + [OH] (hydroxyl radical) | 109.7 |
| O-H | COC(=O)c1cccc(CCC([O])=O)c1 + [H] (hydrogen atom) | 109.9 |
| C-H | COC(=O)c1cc[c]c(CCC(=O)O)c1 + [H] (hydrogen atom) | 112.8 |
| C-H | COC(=O)c1c[c]cc(CCC(=O)O)c1 + [H] (hydrogen atom) | 112.8 |
| C-H | COC(=O)c1[c]c(CCC(=O)O)ccc1 + [H] (hydrogen atom) | 113.4 |
| C-H | COC(=O)c1[c]ccc(CCC(=O)O)c1 + [H] (hydrogen atom) | 113.9 |

COCc1ccno1

| bond | radicals formed | enthalpy of homolysis (kcal/mol) |
| --- | --- | --- |
| C-O | C[O] (methoxy radical) + [CH2]c1ccno1 | 71.0 |
| C-H | CO[CH]c1ccno1 + [H] (hydrogen atom) | 83.8 |
| C-O | [CH3] (methyl radical) + [O]Cc1ccno1 | 84.2 |
| C-H | [CH2]OCc1ccno1 + [H] (hydrogen atom) | 97.0 |
| C-C | [CH2]OC + [c]1ccno1 | 106.1 |
| C-H | COCc1c[c]no1 + [H] (hydrogen atom) | 116.7 |
| C-H | COCc1[c]cno1 + [H] (hydrogen atom) | 122.2 |

COCNC(=O)OCCO

| bond | radicals formed | enthalpy of homolysis (kcal/mol) |
| --- | --- | --- |
| C-O | C[O] (methoxy radical) + [CH2]NC(=O)OCCO | 83.6 |
| C-O | [CH3] (methyl radical) + [O]CNC(=O)OCCO | 84.9 |
| C-C | [CH2]OC(=O)NCOC + [CH2]O | 87.9 |
| C-H | COCNC(=O)OC[CH]O + [H] (hydrogen atom) | 91.2 |
| C-O | COCNC([O])=O + [CH2]CO | 91.4 |
| C-O | [CH2]COC(=O)NCOC + [OH] (hydroxyl radical) | 96.3 |
| C-H | CO[CH]NC(=O)OCCO + [H] (hydrogen atom) | 96.7 |
| C-H | [CH2]OCNC(=O)OCCO + [H] (hydrogen atom) | 97.8 |
| C-N | [CH2]OC + [NH]C(=O)OCCO | 97.9 |
| C-H | COCNC(=O)O[CH]CO + [H] (hydrogen atom) | 99.8 |
| C-O | COCN[C]=O + [O]CCO | 100.3 |
| C-N | COC[NH] + O=[C]OCCO | 103.6 |
| O-H | COCNC(=O)OCC[O] + [H] (hydrogen atom) | 107.1 |
| N-H | COC[N]C(=O)OCCO + [H] (hydrogen atom) | 110.9 |